## Bond dissociation enthalpies of C=CCC(O)C(O)Cc1ccccc1, computed (isolated molecules, 298.15 K, from a machine-learned potential, ±0.6 kcal/mol)

bond,radicals formed,bond dissociation enthalpy (kcal/mol)
C-C,[CH2]C=C (allyl radical) + O[CH]C(O)Cc1ccccc1,72.8
C-C,C=CCC(O)[CH]O + [CH2]c1ccccc1 (benzyl radical),75.3
C-C,C=CC[CH]O + O[CH]Cc1ccccc1,84.9
C-H,C=C[CH]C(O)C(O)Cc1ccccc1 + [H] (hydrogen atom),86.3
C-H,C=CCC(O)C(O)[CH]c1ccccc1 + [H] (hydrogen atom),90.6
C-H,C=CC[C](O)C(O)Cc1ccccc1 + [H] (hydrogen atom),93.8
C-H,C=CCC(O)[C](O)Cc1ccccc1 + [H] (hydrogen atom),94.1
C-O,C=CC[CH]C(O)Cc1ccccc1 + [OH] (hydroxyl radical),98.1
C-O,C=CCC(O)[CH]Cc1ccccc1 + [OH] (hydroxyl radical),98.3
C-C,[CH]=C (vinyl radical) + [CH2]C(O)C(O)Cc1ccccc1,101.8
C-C,[CH2]C(O)C(O)CC=C + [c]1ccccc1 (phenyl radical),104.0
O-H,C=CCC([O])C(O)Cc1ccccc1 + [H] (hydrogen atom),106.7
O-H,C=CCC(O)C([O])Cc1ccccc1 + [H] (hydrogen atom),107.4
C-H,C=[C]CC(O)C(O)Cc1ccccc1 + [H] (hydrogen atom),107.8
C-H,[CH]=CCC(O)C(O)Cc1ccccc1 + [H] (hydrogen atom),111.1
C-H,C=CCC(O)C(O)Cc1[c]cccc1 + [H] (hydrogen atom),112.1
C-H,C=CCC(O)C(O)Cc1c[c]ccc1 + [H] (hydrogen atom),112.7
C-H,C=CCC(O)C(O)Cc1cc[c]cc1 + [H] (hydrogen atom),113.0